A distorted molecule, calculated positions (Å) and forces (eV/Å, ±0.009). Atoms in the order of the SMILES, hydrogens last

C[S@@](=O)[C@@H]1C=C1c1ccc(Cl)cc1:

Energy above the relaxed shape: 2.320 eV

Positions:
C1 -3.253 -2.680 0.510
S2 -1.428 -2.227 0.215
O3 -1.238 -2.215 -1.256
C4 -1.568 -0.640 0.776
C5 -2.010 0.518 -0.253
C6 -0.658 0.405 0.079
C7 0.699 0.960 -0.057
C8 0.980 1.922 -0.932
C9 2.307 2.266 -1.062
C10 3.348 1.617 -0.336
Cl11 5.028 2.150 -0.555
C12 2.932 0.669 0.475
C13 1.649 0.158 0.612
H14 -3.339 -2.509 1.544
H15 -3.370 -3.786 0.215
H16 -3.824 -2.002 -0.086
H17 -1.825 -0.488 1.845
H18 -2.762 0.884 -0.782
H19 0.169 2.392 -1.495
H20 2.652 3.125 -1.799
H21 3.850 0.130 1.094
H22 1.517 -0.595 1.271

Forces:
C1 2.184 -1.753 -1.286
S2 -1.261 -3.283 -0.718
O3 0.131 0.313 0.183
C4 -0.019 4.842 -0.557
C5 7.803 -3.195 4.182
C6 -5.006 0.933 -0.892
C7 -2.674 -5.462 2.546
C8 0.816 2.127 -1.451
C9 2.391 2.723 -2.260
C10 -0.770 3.422 -2.860
Cl11 -1.278 -0.541 0.323
C12 4.024 -5.120 4.389
C13 1.369 4.802 -2.349
H14 -0.617 -0.017 1.340
H15 0.098 1.872 0.508
H16 -0.424 0.276 -0.385
H17 0.225 -0.437 -0.641
H18 -2.960 1.483 -2.057
H19 0.519 -0.026 0.179
H20 -0.941 -1.899 1.553
H21 -2.543 1.190 -1.468
H22 -1.071 -2.251 1.721